Electron affinities of radicals (calculated, isolated molecules, 298.15 K, ±1.8 kJ/mol)

radical: anion | electron affinity (kJ/mol)
- [O]Nc1cn[nH]c1: [O-]Nc1cn[nH]c1 | 73
- O[N]c1cn[nH]c1: O[N-]c1cn[nH]c1 | 82
- ONC1=C[N]N=C1: ONc1cn[n-]c1 | 261